Geometry (computed, gas phase, Å, at the energy minimum)

25
C10H13NO
H -0.49 2.22 -1.81
C -0.74 1.29 1.91
C -0.55 1.95 -0.77
O 1.03 -4.42 -0.00
C 0.15 0.62 1.09
H 2.53 -2.16 -0.59
C 1.10 -3.70 -1.23
H 0.77 -0.16 1.50
C 0.81 -1.23 -1.36
H 2.23 0.22 -0.73
C 0.26 0.94 -0.27
C 1.23 0.20 -1.16
C -1.45 2.62 0.05
H -2.25 2.94 3.20
H -2.08 3.40 -0.36
H 0.46 -3.92 0.58
H -0.17 -1.39 -1.79
H -2.75 3.86 1.91
H 1.28 0.70 -2.12
H -0.81 1.02 2.96
H 1.81 -4.26 -1.85
N -2.50 2.94 2.22
H 0.13 -3.71 -1.74
C 1.55 -2.29 -1.04
C -1.56 2.30 1.40

Structure: Nc1ccc(C/C=C/CO)cc1

25
C10H13NO
C -1.07 1.57 1.32
C 1.29 1.14 1.26
H -1.32 -0.56 -1.84
O 0.34 0.52 -2.44
H -1.90 2.24 1.49
N 0.49 3.35 1.84
H -1.60 -2.14 -0.02
H 1.37 3.50 2.31
C -0.27 -0.63 0.68
C 0.30 -2.49 -0.95
C 0.34 -1.88 -2.14
C -0.45 -0.66 -2.49
C -1.31 0.26 0.92
C 0.24 2.02 1.50
H 2.31 1.47 1.39
H -2.33 -0.06 0.78
H 0.62 0.64 -1.53
H 1.87 -0.83 0.67
H 0.94 -3.36 -0.80
C 1.04 -0.17 0.86
H -0.36 -2.73 1.06
H -0.80 -0.72 -3.52
C -0.54 -2.05 0.23
H -0.26 3.81 2.32
H 1.02 -2.26 -2.90

Structure: Nc1ccc(C/C=C\CO)cc1

30
C11H13NO4S
C -0.41 -0.64 1.23
O -1.63 -2.53 0.45
O 0.26 3.58 0.68
C -1.37 -1.99 -4.75
C -0.87 -1.31 -3.50
N -0.91 -1.06 -1.11
H -0.19 1.18 0.07
C 2.70 2.93 1.26
H -2.51 -1.84 -2.22
C 0.31 -0.48 3.53
H 2.73 2.35 0.35
H -0.57 -2.23 2.64
O -0.09 -0.39 -3.52
H -1.18 -3.06 -4.70
H 3.28 2.47 2.05
C -0.02 0.68 1.02
C -0.24 -1.21 2.49
C 0.53 1.40 2.07
C -1.41 -1.85 -2.19
H 1.12 1.44 4.13
C -1.03 -1.50 0.17
H -0.87 -1.56 -5.62
H -2.44 -1.85 -4.84
H 0.43 -0.93 4.51
O 1.02 3.75 3.05
S 1.02 3.08 1.79
H -0.28 -0.32 -1.36
H 3.04 3.95 1.08
C 0.71 0.84 3.33
H -1.12 -2.90 -2.09

Structure: CC(=O)CNC(=O)c1cccc(S(C)(=O)=O)c1